Distorted molecules, calculated positions (Å) and forces (eV/Å, ±0.009). Atoms in the order of the SMILES, hydrogens last

# O=[N+]([O-])[C@H]1CC[C@H](S)C1

Energy above the relaxed shape: 0.343 eV

18
positions, forces
O -0.308 0.347 -2.611 -1.110 0.842 1.371
N -1.062 0.968 -1.808 2.162 -1.851 -0.850
O -1.890 1.758 -2.148 -1.026 0.882 -0.033
C -0.841 0.676 -0.323 -0.102 -0.208 -1.456
C -0.906 -0.809 -0.066 -0.857 -1.783 -2.644
C 0.526 -1.306 0.134 -0.781 1.033 0.575
C 1.137 -0.092 0.814 0.552 -0.112 0.271
S 0.671 0.087 2.571 -0.438 0.858 -0.322
C 0.546 1.085 0.032 2.077 1.669 0.888
H -1.598 1.222 0.178 -0.669 0.497 0.335
H -1.519 -0.976 0.768 -0.602 -0.248 1.360
H -1.440 -1.349 -0.927 0.818 0.757 1.119
H 0.608 -2.203 0.719 -0.051 -0.392 0.153
H 0.998 -1.428 -0.817 0.361 -0.203 -0.655
H 2.219 -0.120 0.793 0.149 0.196 -0.159
H 1.065 -1.098 2.947 0.291 -0.883 0.305
H 1.194 1.235 -0.862 -0.669 -0.096 0.493
H 0.590 2.037 0.641 -0.104 -0.959 -0.750

# O=CCC(=O)C(=O)O

Energy above the relaxed shape: 0.437 eV

12
positions, forces
O 1.760 1.018 0.599 -0.048 -0.003 0.050
C 0.766 1.019 1.281 0.143 0.015 -0.031
C -0.602 0.674 0.737 -0.103 0.070 -0.447
C -0.468 0.063 -0.626 -1.432 2.420 -4.630
O -0.813 0.654 -1.765 1.675 -2.902 5.434
C 0.123 -1.352 -0.674 -0.135 0.219 -0.367
O 0.364 -1.978 0.320 -0.055 0.152 -0.041
O 0.307 -1.801 -1.910 0.012 0.002 0.069
H 0.803 1.292 2.348 -0.028 -0.002 -0.021
H -1.200 1.583 0.673 -0.007 0.022 0.025
H -1.085 -0.024 1.422 -0.002 -0.030 -0.041
H 0.013 -1.097 -2.510 -0.020 0.037 -0.001